# Heats of reaction (computed, isolated molecules, 298.15 K, machine-learned potential, ±0.6 kcal/mol)

reaction: ΔH (kcal/mol) | ΔG (kcal/mol) | log10 K
Sc1cnc(Cl)nc1 + chlorine, ClCl = Sc1cnc(Cl)nc1Cl + hydrogen chloride, Cl: -30.5 | -29.6 | 21.7
Sc1cnc(Cl)nc1 + nitric acid, O[N+](=O)[O-] = O=[N+]([O-])c1nc(Cl)ncc1S + water, O: -24.0 | -21.8 | 16.0
C=NC(=O)CC(C)=O + methanol, CO = C=NC(=O)CC(C)(O)OC: -10.8 | 3.4 | -2.5
C=NC(=O)CC(C)=O + chlorine, ClCl = C=NC(=O)CC(=O)CCl + hydrogen chloride, Cl: -25.2 | -24.2 | 17.7
C=NC(=O)CC(C)=O + water, O = C=NC(=O)CC(C)(O)O: -8.8 | 3.9 | -2.9
C=NC(=O)CC(C)=O + methylamine, CN = C=NC(=O)CC(C)=NC + water, O: -0.7 | 0.3 | -0.2
C=NC(=O)CC(C)=O + methane, C = C=NC(=O)CC + acetaldehyde, CC=O: 9.2 | 7.2 | -5.3
C=NC(=O)CC(C)=O + hydrogen cyanide, C#N = C=NC(=O)CC(C)(O)C#N: -13.2 | -0.8 | 0.6
C=NC(=O)CC(C)=O + hydrogen, [H][H] = CNC(=O)CC(C)=O: -38.7 | -30.2 | 22.1
C=NC(=O)CC(C)=O + chlorine, ClCl = C=NC(=O)C(Cl)C(C)=O + hydrogen chloride, Cl: -23.5 | -22.8 | 16.7